Reaction enthalpies from bond strengths, computed (isolated molecules, 298.15 K, bond dissociation enthalpies in kcal/mol, ±0.6 kcal/mol)

C#Cc1ccc2cc(S(C)(=O)=O)oc2c1 + OO -> C#CO + CS(=O)(=O)c1cc2ccc(O)cc2o1: ΔH -44.0 kcal/mol
  broken: C-C in C#Cc1ccc2cc(S(C)(=O)=O)oc2c1 139.8, O-O in OO 50.1
  formed: C-O in C#CO 122.4, C-O in CS(=O)(=O)c1cc2ccc(O)cc2o1 111.5